# Proton affinities, computed (isolated molecules, 298.15 K, machine-learned potential, ±2 kJ/mol)

## C=C(Br)COC=CO

ion formed: atom, proton affinity (kJ/mol)
C=C(Br)C[OH+]C=CO: O, 802.6
C=C(Br)COC=C[OH2+]: O, 786.0

## C=C(COC=CBr)N(C)C

C=C(COC=CBr)[NH+](C)C: N, 945.6

## O=Cc1cccc(C(=O)O)n1

O=Cc1cccc(C(=O)O)[nH+]1: N, 894.8
O=Cc1cccc(C(O)=[OH+])n1: O, 823.9
O=C(O)c1cccc(C=[OH+])n1: O, 816.1

## C#CCNC(=O)OCC(=O)O

C#CCNC(=[OH+])OCC(=O)O: O, 873.4
C#CCNC(=O)[OH+]CC(=O)O: O, 769.5

## CC(=O)c1ccc(CO)s1

CC(=[OH+])c1ccc(CO)s1: O, 890.2
CC(=O)c1ccc(C[OH2+])s1: O, 784.6

## Cc1cscc1C#N

Cc1cscc1C#[NH+]: N, 816.9

## CC(C)c1cccc(C(=O)OCC(N)=O)c1

CC(C)c1cccc(C(=O)OCC(N)=[OH+])c1: O, 905.4

## C=C(C=CS(C)(=O)=O)c1ccccc1

C=C(C=CS(C)(=O)=[OH+])c1ccccc1: O, 840.5

## CC(C)(C)OC(=O)Cc1ocnc1CC(=O)c1cocn1

CC(C)(C)OC(=O)Cc1oc[nH+]c1CC(=O)c1cocn1: N, 954.7
CC(C)(C)OC(=O)Cc1ocnc1CC(=O)c1coc[nH+]1: N, 935.2
CC(C)(C)OC(=[OH+])Cc1ocnc1CC(=O)c1cocn1: O, 932.8